Deprotonation enthalpies (calculated, isolated molecules, 298.15 K, ±0.02 eV):

CCc1ccc2c(CN)c[nH]c2c1:

| ion formed | atom | deprotonation enthalpy (eV) |
| --- | --- | --- |
| CCc1ccc2c(CN)c[n-]c2c1 | N | 15.055 |
| CCc1ccc2c(C[NH-])c[nH]c2c1 | N | 17.098 |

CCc1ccc2c(CO)c[nH]c2c1:

| ion formed | atom | deprotonation enthalpy (eV) |
| --- | --- | --- |
| CCc1ccc2c(CO)c[n-]c2c1 | N | 14.945 |
| CCc1ccc2c(C[O-])c[nH]c2c1 | O | 16.186 |

CCc1ccc2c(Cl)c[nH]c2c1:

| ion formed | atom | deprotonation enthalpy (eV) |
| --- | --- | --- |
| CCc1ccc2c(Cl)c[n-]c2c1 | N | 14.854 |

CCc1ccc2c(F)c[nH]c2c1:

| ion formed | atom | deprotonation enthalpy (eV) |
| --- | --- | --- |
| CCc1ccc2c(F)c[n-]c2c1 | N | 14.995 |

CCc1ccc2c(N)c[nH]c2c1:

| ion formed | atom | deprotonation enthalpy (eV) |
| --- | --- | --- |
| CCc1ccc2c(N)c[n-]c2c1 | N | 15.250 |
| CCc1ccc2c([NH-])c[nH]c2c1 | N | 16.183 |

CCc1ccc2c(NC(C)=O)c[nH]c2c1:

| ion formed | atom | deprotonation enthalpy (eV) |
| --- | --- | --- |
| CCc1ccc2c(NC(C)=O)c[n-]c2c1 | N | 14.805 |
| CCc1ccc2c([N-]C(C)=O)c[nH]c2c1 | N | 15.173 |
| [CH2-]C(=O)Nc1c[nH]c2cc(CC)ccc12 | C | 16.115 |

CCc1ccc2c(OC)c[nH]c2c1:

| ion formed | atom | deprotonation enthalpy (eV) |
| --- | --- | --- |
| CCc1ccc2c(OC)c[n-]c2c1 | N | 15.197 |

CCc1ccc2c(SC)c[nH]c2c1:

| ion formed | atom | deprotonation enthalpy (eV) |
| --- | --- | --- |
| CCc1ccc2c(SC)c[n-]c2c1 | N | 14.882 |